A distorted molecule, computed positions (Å) and forces (eV/Å, ±0.009). Atoms in the order of the SMILES, hydrogens last

# Cl[C@@H]1CC[C@@H](Oc2ccccc2)C1

Energy above the relaxed shape: 1.712 eV

26
positions, forces
Cl -3.474 0.334 2.673 0.681 0.212 -0.260
C -1.808 1.142 2.547 -1.282 0.519 1.663
C -1.710 1.962 1.309 -2.261 1.977 -0.591
C -1.496 0.931 0.264 0.815 -0.705 -3.736
C -0.673 -0.175 0.874 2.209 1.559 2.103
O 0.765 -0.058 0.529 -0.711 1.037 2.845
C 1.225 -0.504 -0.604 -3.001 -1.518 -3.552
C 2.606 -0.407 -0.935 -3.823 1.516 6.374
C 3.035 -0.931 -2.004 0.911 -2.350 -7.453
C 2.164 -1.434 -3.080 0.866 1.023 3.312
C 0.828 -1.467 -2.789 -0.407 -0.271 -0.622
C 0.266 -1.049 -1.572 6.928 1.018 -0.042
C -0.744 0.135 2.449 2.256 -0.903 -1.384
H -1.774 1.703 3.469 0.040 0.226 0.119
H -0.866 2.670 1.381 -0.317 -0.314 0.050
H -2.696 2.557 1.100 1.938 -0.866 0.515
H -2.421 0.497 -0.164 0.208 0.370 0.594
H -0.932 1.276 -0.676 -0.794 -0.136 1.389
H -0.953 -1.158 0.679 -0.646 -1.572 -0.569
H 3.221 -0.090 -0.113 0.414 0.403 -0.061
H 4.061 -0.804 -2.196 1.262 -0.376 -0.434
H 2.535 -1.826 -3.976 0.614 -0.290 -1.044
H 0.179 -1.832 -3.577 -0.218 -0.058 0.156
H -0.714 -1.154 -1.504 -4.111 -0.091 1.011
H 0.271 0.537 2.759 -1.224 -0.069 -0.499
H -0.870 -0.748 3.049 -0.346 -0.337 0.118